Conformers of CN(C)CSCB(O)O, calculated (gas phase, atoms numbered as in the SMILES, hydrogens last, ±0.4 kJ/mol):

| conformer | shape | ΔE (kJ/mol) |
| --- | --- | --- |
| 1 | C1-N2-C4-S5 71°; N2-C4-S5-C6 77°; C4-S5-C6-B7 -76°; S5-C6-B7-O8 40°; C6-B7-O8-H20 -2°; hydrogen bond O8-H···N2 1.76 Å | 0.0 |
| 2 | C1-N2-C4-S5 71°; N2-C4-S5-C6 76°; C4-S5-C6-B7 -78°; S5-C6-B7-O8 43°; C6-B7-O8-H20 -3°; hydrogen bond O8-H···N2 1.77 Å | 12.7 |
| 3 | C1-N2-C4-S5 163°; N2-C4-S5-C6 -62°; C4-S5-C6-B7 152°; S5-C6-B7-O8 -26°; C6-B7-O8-H20 3° | 19.9 |
| 4 | C1-N2-C4-S5 -65°; N2-C4-S5-C6 166°; C4-S5-C6-B7 73°; S5-C6-B7-O8 91°; C6-B7-O8-H20 -177° | 38.4 |